Electron affinities of radicals, computed (isolated molecules, 298.15 K, ±0.6 kcal/mol)

| radical | anion | electron affinity (kcal/mol) |
| --- | --- | --- |
| [CH2]C(=O)C1(C(=O)OC)CNCc2snnc21 | [CH2-]C(=O)C1(C(=O)OC)CNCc2snnc21 | 57.3 |
| COC(=O)C1(C(C)=O)C[N]Cc2snnc21 | COC(=O)C1(C(C)=O)C[N-]Cc2snnc21 | 47.4 |
| COC(=O)C1(C([NH])=O)CC1S | COC(=O)C1(C([NH-])=O)CC1S | 78.1 |
| COC(=O)C1(C(N)=O)CC1[S] | COC(=O)C1(C(N)=O)CC1[S-] | 60.1 |
| COC(=O)C1(C([O])c2cccnn2)OCCCS1 | COC(=O)C1(C([O-])c2cccnn2)OCCCS1 | 70.2 |
| COC(=O)C1(C[NH])CC1 | COC(=O)C1(C[NH-])CC1 | 24.4 |
| COC(=O)C1(F)c2nncnc2C1([N]N)OC | COC(=O)C1(F)c2nncnc2C1([N-]N)OC | 45.3 |
| COC(=O)C1(F)c2nncnc2C1(N[NH])OC | COC(=O)C1(F)c2nncnc2C1(N[NH-])OC | 38.3 |